Tautomeric equilibria (computed, isolated molecules, 298.15 K, ±0.4 kcal/mol):

tautomer A: tautomer B; ΔH (A to B) (kcal/mol); ΔG (A to B) (kcal/mol); B at equilibrium (%)
- Oc1cc(F)c(O)[nH]1: O=C1CC(F)C(=O)N1; -38.1; -36.8; >99
- O=C1CC(F)C(O)=N1: O=C1CC(F)C(=O)N1; -15.3; -15.4; >99
- O=C1NC(O)=CC1F: O=C1CC(F)C(=O)N1; -23.1; -23.0; >99
- Oc1ccc(O)[nH]1: O=C1CCC(=O)N1; -37.5; -36.8; >99
- O=C1CC=C(O)N1: O=C1CCC(=O)N1; -24.3; -23.9; >99
- O=C1CCC(O)=N1: O=C1CCC(=O)N1; -16.0; -15.8; >99
- OC1=CCC(O)=N1: O=C1CCC(=O)N1; -32.8; -32.9; >99
- O=CC1CC(=O)N=C1O: O=CC1CC(=O)NC1=O; -17.4; -17.4; >99
- O=Cc1cc(O)[nH]c1O: O=CC1CC(=O)NC1=O; -21.6; -22.2; >99
- O=C1NC(O)=CC1=CO: O=CC1CC(=O)NC1=O; -17.9; -18.7; >99
- O=CC1=C(O)NC(=O)C1: O=CC1CC(=O)NC1=O; -7.0; -8.0; >99
- C#Cc1[nH]c(=O)[nH]c1O: C#CC1NC(=O)NC1=O; -13.5; -12.9; >99
- C#Cc1[nH]c(O)nc1O: C#CC1NC(=O)NC1=O; -18.8; -18.7; >99
- C#CC1NC(O)=NC1=O: C#CC1NC(=O)NC1=O; -17.1; -17.3; >99
- C#Cc1nc(O)[nH]c1O: C#CC1NC(=O)NC1=O; -22.5; -22.5; >99
- C=CC1N=C(O)NC1=O: C=CC1NC(=O)NC1=O; -15.5; -15.9; >99
- CC=C1N=C(O)N=C1O: C=CC1NC(=O)NC1=O; -17.6; -18.1; >99
- C=CC1N=C(O)N=C1O: C=CC1NC(=O)NC1=O; -27.5; -28.2; >99
- CC=C1N=C(O)NC1=O: C=CC1NC(=O)NC1=O; -6.3; -6.6; >99
- COc1[nH]c(O)nc1O: COC1NC(=O)NC1=O; -31.5; -30.8; >99
- COc1nc(O)[nH]c1O: COC1NC(=O)NC1=O; -32.0; -31.2; >99
- COc1[nH]c(=O)[nH]c1O: COC1NC(=O)NC1=O; -26.7; -25.9; >99
- COC1N=C(O)N=C1O: COC1NC(=O)NC1=O; -29.4; -29.8; >99
- CSC1NC(=O)N=C1O: CSC1NC(=O)NC1=O; -15.1; -15.3; >99
- CSc1[nH]c(O)nc1O: CSC1NC(=O)NC1=O; -24.8; -24.5; >99
- CSC1N=C(O)N=C1O: CSC1NC(=O)NC1=O; -27.8; -27.9; >99
- CSc1nc(O)[nH]c1O: CSC1NC(=O)NC1=O; -27.5; -27.0; >99
- NCC1NC(O)=NC1=O: NCC1NC(=O)NC1=O; -17.3; -17.5; >99
- NCC1N=C(O)N=C1O: NCC1NC(=O)NC1=O; -26.0; -27.0; >99
- NCc1nc(O)[nH]c1O: NCC1NC(=O)NC1=O; -27.4; -27.7; >99
- NCc1[nH]c(O)nc1O: NCC1NC(=O)NC1=O; -26.7; -26.3; >99
- O=C1N=C(O)C(CF)N1: O=C1NC(=O)C(CF)N1; -16.3; -16.4; >99
- O=C1NC(O)=NC1CF: O=C1NC(=O)C(CF)N1; -15.2; -15.8; >99
- O=c1[nH]c(O)c(CF)[nH]1: O=C1NC(=O)C(CF)N1; -22.2; -21.7; >99
- OC1=NC(CF)C(O)=N1: O=C1NC(=O)C(CF)N1; -27.6; -28.4; >99
- O=C1N=C(O)NC1Cl: O=C1NC(=O)C(Cl)N1; -18.0; -18.2; >99
- Oc1nc(O)c(Cl)[nH]1: O=C1NC(=O)C(Cl)N1; -28.6; -28.3; >99
- O=C1N=C(O)C(Cl)N1: O=C1NC(=O)C(Cl)N1; -15.4; -15.5; >99
- OC1=NC(Cl)C(O)=N1: O=C1NC(=O)C(Cl)N1; -28.4; -28.8; >99
- Oc1nc(O)c(F)[nH]1: O=C1NC(=O)C(F)N1; -35.1; -34.8; >99
- O=c1[nH]c(O)c(F)[nH]1: O=C1NC(=O)C(F)N1; -30.8; -30.4; >99
- O=C1N=C(O)C(F)N1: O=C1NC(=O)C(F)N1; -15.5; -15.7; >99
- O=C1N=C(O)NC1F: O=C1NC(=O)C(F)N1; -18.9; -19.1; >99
- O=Cc1[nH]c(O)nc1O: O=CC1NC(=O)NC1=O; -15.3; -15.5; >99
- OC=C1N=C(O)N=C1O: O=CC1NC(=O)NC1=O; -22.5; -23.1; >99
- O=CC1N=C(O)NC1=O: O=CC1NC(=O)NC1=O; -17.3; -17.0; >99
- O=CC1NC(=O)N=C1O: O=CC1NC(=O)NC1=O; -16.9; -17.0; >99